## Reaction thermochemistry (calculated, isolated molecules, 298.15 K, from a machine-learned potential, ±1 kcal/mol)

{"reaction": "CCc1ccc(CNCC2CC2OC(=O)c2c[nH]nc2Cl)cc1 + Cl -> CCc1ccc(CNCC2CC2OC(=O)c2cn[nH]c2)cc1 + ClCl", "delta_h_kcal_per_mol": 24.2, "delta_g_kcal_per_mol": 23.3, "log10_k": -17.1}
{"reaction": "CCc1cc(NCc2nnno2)c(SCOC)cc1[N+](=O)[O-] + O -> CCc1ccc(SCOC)c(NCc2nnno2)c1 + O[N+](=O)[O-]", "delta_h_kcal_per_mol": 28.7, "delta_g_kcal_per_mol": 26.0, "log10_k": -19.1}
{"reaction": "CC(Cl)c1ccc(Sc2ccccc2)cc1C#N + Cl -> CCc1ccc(Sc2ccccc2)cc1C#N + ClCl", "delta_h_kcal_per_mol": 29.1, "delta_g_kcal_per_mol": 28.2, "log10_k": -20.6}
{"reaction": "CCc1ccc2c(C=NC)nnc(F)c2c1 + O -> CCc1ccc2c(C=O)nnc(F)c2c1 + CN", "delta_h_kcal_per_mol": 6.6, "delta_g_kcal_per_mol": 5.2, "log10_k": -3.8}
{"reaction": "CCc1ccc2cc(NC)cnc2c1[N+](=O)[O-] + O -> CCc1ccc2cc(NC)cnc2c1 + O[N+](=O)[O-]", "delta_h_kcal_per_mol": 26.3, "delta_g_kcal_per_mol": 25.0, "log10_k": -18.3}
{"reaction": "CC(=O)O + CCc1ccc2cnc(NCN)cc2c1 -> CCc1ccc2cnc(NCNC(C)=O)cc2c1 + O", "delta_h_kcal_per_mol": -7.1, "delta_g_kcal_per_mol": -5.2, "log10_k": 3.8}
{"reaction": "CCc1ccc2cncc(Cl)c2c1NS(=O)(=O)C1CCCCC1 + Cl -> CCc1ccc2cnccc2c1NS(=O)(=O)C1CCCCC1 + ClCl", "delta_h_kcal_per_mol": 22.6, "delta_g_kcal_per_mol": 21.6, "log10_k": -15.8}
{"reaction": "CCc1ccc(Cl)c(C(=O)OC)c1N(C(=O)O)c1ccnnc1 + Cl -> CCc1cccc(C(=O)OC)c1N(C(=O)O)c1ccnnc1 + ClCl", "delta_h_kcal_per_mol": 25.5, "delta_g_kcal_per_mol": 25.3, "log10_k": -18.6}